**Bond strengths of CC#CN(C(=O)O)C(F)(F)F, computed (gas phase, 298.15 K, ±0.02 eV)**

bond: radicals formed | bond dissociation enthalpy (eV)
C-F: CC#CN([C](F)F)C(=O)O + fluorine atom, [F] | 5.397
C-N: [C]#CC + O=C(O)[N]C(F)(F)F | 5.268
C-C: methyl radical, [CH3] + [C]#CN(C(=O)O)C(F)(F)F | 5.184
O-H: CC#CN(C([O])=O)C(F)(F)F + hydrogen atom, [H] | 4.790
C-O: CC#CN([C]=O)C(F)(F)F + hydroxyl radical, [OH] | 4.715
C-H: [CH2]C#CN(C(=O)O)C(F)(F)F + hydrogen atom, [H] | 3.943
C-N: CC#C[N]C(=O)O + F[C](F)F | 3.461
C-N: CC#C[N]C(F)(F)F + O=[C]O | 3.202